Distorted molecules, computed positions (Å) and forces (eV/Å, ±0.009). Atoms in the order of the SMILES, hydrogens last

C=CC/N=C\C=C\C#CC:

Energy above the relaxed shape: 0.38 eV

{"atoms": ["C", "C", "C", "N", "C", "C", "C", "C", "C", "C", "H", "H", "H", "H", "H", "H", "H", "H", "H", "H", "H"],
 "positions": [[-2.87, 0.43, -1.43], [-3.13, -0.33, -0.3], [-2.68, 0.08, 1.08], [-2.13, 1.39, 1.23], [-0.88, 1.54, 1.0], [0.1, 0.58, 0.56], [1.4, 0.9, 0.41], [2.41, 0.02, 0.02], [3.33, -0.73, -0.33], [4.34, -1.63, -0.74], [-3.26, 0.1, -2.38], [-2.36, 1.38, -1.33], [-3.65, -1.21, -0.42], [-3.58, 0.02, 1.74], [-2.04, -0.74, 1.47], [-0.5, 2.56, 1.12], [-0.22, -0.49, 0.38], [1.7, 1.93, 0.62], [5.11, -1.73, 0.03], [4.87, -1.24, -1.62], [3.98, -2.65, -0.99]],
 "forces": [[-0.87, -1.38, 1.94], [1.98, 3.76, -1.89], [-1.42, -1.91, 1.08], [0.3, 0.27, -0.34], [0.15, 1.13, 0.09], [-0.69, -2.29, -0.22], [0.08, 0.94, 0.28], [2.2, -1.9, -0.92], [-3.32, 2.38, 1.24], [1.65, -1.43, -1.0], [0.25, 0.15, 0.08], [0.02, -0.08, -0.17], [-1.06, -1.82, 0.04], [0.62, 0.14, -0.55], [-0.01, 0.53, -0.21], [-0.06, -0.27, 0.02], [0.47, 1.48, 0.16], [-0.09, -0.22, -0.09], [-0.03, -0.05, 0.14], [-0.18, -0.14, 0.13], [0.0, 0.7, 0.21]]}

C[S@](=O)[C@](N)(O)CN:

Energy above the relaxed shape: 0.28 eV

{"atoms": ["C", "S", "O", "C", "N", "O", "C", "N", "H", "H", "H", "H", "H", "H", "H", "H", "H", "H"],
 "positions": [[1.14, 0.83, -1.66], [1.41, -0.35, -0.34], [1.68, -1.69, -0.98], [-0.33, -0.58, 0.2], [-0.18, -1.36, 1.46], [-0.91, -1.33, -0.78], [-1.05, 0.65, 0.48], [-0.27, 1.55, 1.26], [2.07, 0.89, -2.22], [0.9, 1.77, -1.22], [0.33, 0.43, -2.24], [-1.06, -1.73, 1.72], [0.46, -2.16, 1.33], [-0.26, -1.94, -1.2], [-2.03, 0.41, 0.92], [-1.28, 1.13, -0.5], [0.01, 1.1, 2.15], [-0.74, 2.41, 1.52]],
 "forces": [[0.22, -0.77, 0.22], [1.07, -0.08, 0.18], [-0.21, 0.51, 0.02], [1.36, -2.82, 1.39], [1.79, 0.67, -0.63], [-1.53, 0.02, -1.19], [-1.87, 1.51, -1.2], [1.04, 0.49, 1.68], [-0.03, -0.06, -0.06], [-0.16, 0.65, 0.27], [-0.28, 0.0, -0.52], [-1.18, -0.38, 0.15], [-0.44, 0.65, -0.09], [0.37, 0.26, 0.46], [0.03, -0.21, -0.05], [0.06, -0.24, 0.6], [-0.22, 0.27, -0.86], [0.0, -0.47, -0.36]]}

C[C@H]1C=CCC[C@@H]1O:

Energy above the relaxed shape: 1.77 eV

{"atoms": ["C", "C", "C", "C", "C", "C", "C", "O", "H", "H", "H", "H", "H", "H", "H", "H", "H", "H", "H", "H"],
 "positions": [[0.62, 1.65, -1.57], [0.61, 0.76, -0.19], [-0.26, 1.25, 0.79], [-1.06, 0.45, 1.55], [-1.16, -0.93, 1.38], [0.03, -1.57, 0.59], [0.22, -0.7, -0.74], [1.3, -1.21, -1.43], [0.93, 2.7, -1.23], [1.28, 1.24, -2.23], [-0.33, 1.65, -1.91], [1.63, 0.71, 0.1], [-0.26, 2.39, 0.97], [-1.66, 0.96, 2.31], [-2.02, -1.23, 0.84], [-1.18, -1.49, 2.36], [0.99, -1.48, 1.27], [-0.1, -2.56, 0.33], [-0.59, -0.63, -1.3], [1.13, -2.1, -1.7]],
 "forces": [[1.47, 1.62, 5.54], [0.77, -1.56, -6.05], [-2.22, 1.71, 2.8], [0.9, 5.07, -0.16], [1.43, -5.57, 0.71], [1.13, 4.45, 0.66], [3.7, 0.25, 6.47], [1.55, 0.69, -1.04], [-0.37, -1.3, -0.92], [1.66, -0.84, -1.59], [-2.88, 0.22, -1.24], [0.92, -0.1, 0.51], [-0.04, -1.82, -0.11], [-0.11, -0.23, -0.09], [-1.37, -0.16, -0.34], [-0.31, 0.74, -0.8], [-1.6, -0.16, -1.6], [-0.6, -2.47, -0.32], [-3.77, 0.15, -2.24], [-0.27, -0.7, -0.17]]}

CO/C(CC(=O)O)=N\CN:

Energy above the relaxed shape: 3.78 eV

{"atoms": ["C", "O", "C", "C", "C", "O", "O", "N", "C", "N", "H", "H", "H", "H", "H", "H", "H", "H", "H", "H"],
 "positions": [[-0.54, 2.65, -0.01], [-0.59, 1.32, 0.59], [-0.13, 0.27, -0.15], [0.76, 0.5, -1.43], [1.45, -0.73, -1.99], [2.07, -0.44, -3.13], [1.47, -1.94, -1.64], [-0.14, -0.91, 0.49], [-0.86, -1.08, 1.59], [-0.88, -2.36, 2.03], [0.54, 3.07, -0.19], [-1.12, 3.38, 0.55], [-1.04, 2.68, -1.1], [1.44, 1.23, -1.14], [0.05, 0.85, -2.03], [0.9, -1.71, -0.61], [-1.95, -0.61, 1.56], [-0.46, -0.34, 2.43], [-1.13, -3.01, 1.45], [-0.02, -2.64, 2.36]],
 "forces": [[0.87, 0.36, -3.5], [-0.18, 1.03, -1.37], [1.86, -2.58, 2.92], [-0.47, -2.93, 4.85], [3.66, 3.9, -8.73], [-2.38, -0.59, 4.58], [-2.82, -0.53, 6.01], [2.78, 3.9, -8.22], [-3.7, 4.54, 5.14], [-0.21, 1.2, 4.83], [-1.99, -1.07, 0.73], [0.05, -0.44, 0.62], [1.02, -0.37, 2.41], [1.15, 0.94, -0.12], [-1.98, 1.43, -3.38], [0.85, -1.76, -1.95], [1.78, -1.06, -0.6], [-0.37, -1.6, -1.23], [-2.2, -3.84, -4.16], [2.29, -0.56, 1.18]]}

NC(=O)[C@H](C=O)/C=C\c1ccc(C(F)(F)F)cc1:

Energy above the relaxed shape: 5.13 eV

{"atoms": ["N", "C", "O", "C", "C", "O", "C", "C", "C", "C", "C", "C", "C", "F", "F", "F", "C", "C", "H", "H", "H", "H", "H", "H", "H", "H", "H", "H"],
 "positions": [[-1.65, -3.72, 1.53], [-1.09, -2.84, 0.56], [-1.11, -2.85, -0.47], [-0.3, -1.78, 1.44], [0.44, -2.19, 2.76], [0.12, -3.17, 3.54], [-1.28, -0.58, 1.73], [-1.27, 0.62, 1.22], [-0.42, 1.04, 0.06], [0.12, 2.38, 0.14], [0.82, 2.99, -0.9], [1.13, 2.12, -1.92], [1.98, 2.73, -3.12], [2.94, 3.36, -2.58], [1.14, 3.61, -3.94], [2.49, 1.88, -3.94], [0.56, 0.88, -2.06], [-0.2, 0.38, -1.13], [-1.91, -4.53, 0.85], [-1.33, -3.89, 2.34], [0.45, -1.39, 0.79], [1.23, -1.48, 2.91], [-1.9, -0.77, 2.59], [-2.0, 1.23, 1.63], [-0.28, 2.96, 1.06], [1.13, 3.92, -0.83], [0.91, 0.3, -2.97], [-0.55, -0.7, -1.12]],
 "forces": [[-4.55, -1.12, -12.16], [2.29, 0.82, 28.48], [-1.28, -0.62, -25.1], [-0.79, 1.12, 0.35], [-3.27, -3.68, 1.02], [1.71, 4.3, -3.08], [1.54, -3.48, 1.72], [1.66, -0.22, -2.77], [0.17, 3.42, 1.23], [-2.39, 0.31, 1.72], [-1.53, -5.34, 1.26], [0.58, 1.99, -3.21], [-4.3, -0.26, 0.72], [1.88, 2.41, 0.46], [1.92, -1.43, 1.87], [0.16, -1.3, -1.16], [3.61, 0.11, -4.6], [-2.81, -4.99, 3.49], [0.13, 1.27, 2.74], [3.22, -1.28, 6.93], [0.74, 0.33, -0.41], [0.83, 0.07, 0.87], [-0.44, -0.11, 0.05], [-1.11, 1.86, 0.44], [1.19, -0.75, -1.64], [1.51, 4.33, 0.16], [-0.91, 0.63, 1.31], [0.24, 1.58, -0.69]]}

FC(F)[C@H]1O[C@@H]1c1ccccc1:

Energy above the relaxed shape: 0.35 eV

{"atoms": ["F", "C", "F", "C", "O", "C", "C", "C", "C", "C", "C", "C", "H", "H", "H", "H", "H", "H", "H", "H"],
 "positions": [[-1.01, -3.72, -0.36], [-0.08, -3.18, -1.24], [1.14, -3.61, -0.83], [-0.07, -1.64, -1.16], [-1.32, -1.04, -1.37], [-0.74, -0.95, -0.1], [-0.26, 0.37, 0.3], [-0.04, 0.69, 1.69], [0.43, 1.93, 2.05], [0.64, 2.94, 1.06], [0.39, 2.66, -0.26], [-0.03, 1.4, -0.66], [-0.32, -3.58, -2.2], [0.77, -1.25, -1.69], [-1.24, -1.54, 0.68], [-0.25, -0.09, 2.41], [0.62, 2.17, 3.04], [1.01, 3.86, 1.41], [0.56, 3.41, -0.98], [-0.28, 1.18, -1.7]],
 "forces": [[0.8, 0.63, -0.76], [-0.6, 0.49, 2.04], [-0.17, -0.02, -0.28], [0.09, -2.65, -0.83], [-0.75, 0.09, -1.02], [0.01, 0.45, 1.49], [0.54, 2.31, 0.99], [-0.34, -0.72, -1.92], [-0.12, 0.55, -2.24], [-0.27, -1.81, 1.71], [0.1, -0.31, -0.22], [-0.71, -1.64, 0.78], [0.05, -0.17, -0.77], [0.42, 0.61, -0.1], [0.11, 0.0, -0.13], [0.08, 0.07, 0.17], [0.27, 0.32, 1.7], [0.27, 1.02, 0.0], [0.06, 0.64, -0.74], [0.18, 0.15, 0.13]]}